## Tautomeric equilibria (computed, gas phase, 298.15 K, ±0.02 eV)

| tautomer A | tautomer B | ΔH (A to B) (eV) | ΔG (A to B) (eV) |
| --- | --- | --- | --- |
| COC(C)(C)CNC(C)=O | COC(C)(C)CN=C(C)O | 0.532 | 0.604 |
| COC(C)(C)CNC(C)=O | C=C(O)NCC(C)(C)OC | 1.092 | 1.173 |